Enthalpies of isomers (calculated, gas phase, 298.15 K, from a machine-learned potential, ±0.9 kJ/mol)

C7H9F3O:

isomer: ΔH relative to the lowest isomer listed (kJ/mol)
CC(=O)C/C=C/CC(F)(F)F: 0.0
CC(=O)C/C=C\CC(F)(F)F: 5.7

C10H11N:

C/C=C/C=C/c1ccncc1: 0.0
C/C=C\C=C\c1ccncc1: 5.3
C/C=C/C=C\c1ccncc1: 10.3
C/C=C\C=C/c1ccncc1: 16.1

C10H8F4:

FC/C=C/c1cccc(C(F)(F)F)c1: 0.0
FC/C=C\c1cccc(C(F)(F)F)c1: 8.6